Effects of one substituent, computed (isolated molecules, 298.15 K, ±1.9 kJ/mol)

**Bond dissociation enthalpy**

substituent: molecule | product | bond dissociation enthalpy (kJ/mol)
dimethylamino: CN(C)c1ccc(CF)cc1 | CN(C)c1c[c]c(CF)cc1 + [H] | 468.9
H: FCc1ccccc1 | FCc1[c]cccc1 + [H] | 470.7
amino: Nc1ccc(CF)cc1 | Nc1c[c]c(CF)cc1 + [H] | 472.1
fluoro: FCc1ccc(F)cc1 | FCc1[c]cc(F)cc1 + [H] | 472.1
cyano: N#Cc1ccc(CF)cc1 | N#Cc1c[c]c(CF)cc1 + [H] | 474.0

substituent: molecule | product | bond dissociation enthalpy (kJ/mol)
benzyl: CC(=O)CCC(C)Cc1ccccc1 | CC(=O)C[CH]C(C)Cc1ccccc1 + [H] | 414.3
methyl: CC(=O)CCC(C)C | CC(=O)C[CH]C(C)C + [H] | 415.4
H: CCCCC(C)=O | CC[CH]CC(C)=O + [H] | 416.7
nitro: CC(=O)CCC(C)[N+](=O)[O-] | CC(=O)C[CH]C(C)[N+](=O)[O-] + [H] | 421.1
fluoro: CC(=O)CCC(C)F | CC(=O)C[CH]C(C)F + [H] | 423.9

**Proton affinity**

substituent: molecule | product | proton affinity (kJ/mol)
mercapto: CC(C)(C)c1ccc(S)nc1 | CC(C)(C)c1ccc(S)[nH+]c1 | 943.9
carbamoyl: CC(C)(C)c1ccc(C(N)=O)nc1 | CC(C)(C)c1ccc(C(N)=O)[nH+]c1 | 944.4
ethynyl: C#Cc1ccc(C(C)(C)C)cn1 | C#Cc1ccc(C(C)(C)C)c[nH+]1 | 955.7
H: CC(C)(C)c1cccnc1 | CC(C)(C)c1ccc[nH+]c1 | 955.8
hydroxymethyl: CC(C)(C)c1ccc(CO)nc1 | CC(C)(C)c1ccc(CO)[nH+]c1 | 973.8